## Interaction energies, computed (gas phase, molecules kept rigid in the shapes that they have in contact, zero with the same shapes far apart, from a machine-learned potential, ±0.1 kcal/mol)

### C=CCB(O)O and c1cnc[nH]1, H···N

| distance (Å) | interaction energy (kcal/mol) |
| --- | --- |
| 1.42 | -2.8 |
| 1.62 | -9.2 |
| 1.82 | -10.5 |
| 2.02 | -9.8 |
| 2.22 | -8.4 |
| 2.52 | -6.2 |
| 2.82 | -4.4 |
| 3.32 | -2.5 |
| 3.82 | -1.4 |
| 4.82 | -0.5 |
| 5.82 | -0.2 |
| 7.82 | -0.1 |

### C=C=CCCC and dimethyl sulfide, CSC, H···S

| distance (Å) | interaction energy (kcal/mol) |
| --- | --- |
| 2.44 | -1.9 |
| 2.64 | -3.5 |
| 2.84 | -3.9 |
| 3.04 | -3.7 |
| 3.24 | -3.2 |
| 3.54 | -2.5 |
| 3.84 | -1.8 |
| 4.34 | -1.1 |
| 4.84 | -0.7 |
| 5.84 | -0.3 |
| 6.84 | -0.1 |
| 8.84 | 0.0 |

### fluoroform, FC(F)F and hydroxylamine, NO, C···N

| distance (Å) | interaction energy (kcal/mol) |
| --- | --- |
| 2.78 | -1.0 |
| 2.98 | -3.8 |
| 3.18 | -4.4 |
| 3.38 | -4.1 |
| 3.58 | -3.5 |
| 3.88 | -2.6 |
| 4.18 | -1.9 |
| 4.68 | -1.1 |
| 5.18 | -0.6 |
| 6.18 | -0.2 |
| 7.18 | -0.1 |
| 9.18 | 0.0 |